**Computed geometry of O=C(Oc1nn[nH]n1)[C@]12C[C@H]([N+](=O)[O-])[C@@H](O)C[C@H]1CCCO2, C11H15N5O6 (gas phase, Å, at the energy minimum)**

37
O=C(Oc1nn[nH]n1)[C@]12C[C@H]([N+](=O)[O-])[C@@H](O)C[C@H]1CCCO2 C11H15N5O6
N 1.17 0.98 4.31
N 3.36 1.40 4.26
O -2.92 -1.42 -2.70
H -1.54 -1.03 1.10
H 2.01 -1.47 -2.30
C 1.77 -0.75 -1.52
C 0.38 -1.04 -0.97
O -4.44 -1.33 -0.32
O 0.06 1.33 -0.54
N 2.29 1.15 4.99
O -4.24 0.67 0.49
N -3.81 -0.29 -0.13
H 2.33 1.09 5.99
O 1.41 -1.03 1.68
C 1.63 1.15 3.08
O 0.84 1.13 1.99
H -3.79 -1.69 -2.38
C -0.66 -1.15 -2.09
H -2.40 0.75 -1.22
C -2.41 -0.18 -0.67
H -0.41 -1.98 -2.74
N 2.95 1.41 3.02
H -2.13 -2.28 -0.99
H 0.40 -1.99 -0.42
H 2.51 -0.88 -0.73
H 2.89 0.92 -2.33
H 2.07 1.68 -0.16
H 1.30 2.67 -1.40
H -0.65 -0.24 -2.70
C -1.47 -0.11 0.52
C 0.85 -0.06 1.29
C -2.07 -1.35 -1.58
C 1.38 1.66 -1.01
C -0.02 0.05 0.04
C 1.86 0.68 -2.06
H 1.26 0.79 -2.96
H -1.72 0.74 1.15

Rotational constants (GHz): 0.500, 0.180, 0.148